Bond dissociation enthalpy by substituent, calculated (isolated molecules, 298.15 K, machine-learned potential, ±2 kJ/mol)

substituent	molecule	product	bond dissociation enthalpy (kJ/mol)
vinyl	C=CCC#CCCl	[CH2]C=C + [C]#CCCl	464.8
formyl	O=CCC#CCCl	[CH2]C=O + [C]#CCCl	490.3
acetyl	CC(=O)CC#CCCl	[CH2]C(C)=O + [C]#CCCl	498.4
carboxy	O=C(O)CC#CCCl	[CH2]C(=O)O + [C]#CCCl	499.4
nitro	O=[N+]([O-])CC#CCCl	[CH2][N+](=O)[O-] + [C]#CCCl	504.2
chloro	ClCC#CCCl	[CH2]Cl + [C]#CCCl	504.4
H	CC#CCCl	[CH3] + [C]#CCCl	530.6
hydroxymethyl	OCCC#CCCl	[CH2]CO + [C]#CCCl	532.0

substituent	molecule	product	bond dissociation enthalpy (kJ/mol)
cyano	N#CC1CCN(N)C1	N#C[C]1CCN(N)C1 + [H]	373.7
nitro	NN1CCC([N+](=O)[O-])C1	NN1CC[C]([N+](=O)[O-])C1 + [H]	391.0
cyclopropyl	NN1CCC(C2CC2)C1	NN1CC[C](C2CC2)C1 + [H]	394.3
methoxy	COC1CCN(N)C1	CO[C]1CCN(N)C1 + [H]	396.5
hydroxy	NN1CCC(O)C1	NN1CC[C](O)C1 + [H]	399.8
benzyl	NN1CCC(Cc2ccccc2)C1	NN1CC[C](Cc2ccccc2)C1 + [H]	402.8
aminomethyl	NCC1CCN(N)C1	NC[C]1CCN(N)C1 + [H]	404.2
methylsulfonyl	CS(=O)(=O)C1CCN(N)C1	CS(=O)(=O)[C]1CCN(N)C1 + [H]	409.1

substituent	molecule	product	bond dissociation enthalpy (kJ/mol)
dimethylamino	COc1ccc(N(C)C)cn1	COc1ccc(N(C)C)[c]n1 + [H]	444.6
acetamido	COc1ccc(NC(C)=O)cn1	COc1ccc(NC(C)=O)[c]n1 + [H]	447.6
isopropyl	COc1ccc(C(C)C)cn1	COc1ccc(C(C)C)[c]n1 + [H]	449.7
amino	COc1ccc(N)cn1	COc1ccc(N)[c]n1 + [H]	450.1
vinyl	C=Cc1ccc(OC)nc1	C=Cc1[c]nc(OC)cc1 + [H]	450.7
hydroxymethyl	COc1ccc(CO)cn1	COc1ccc(CO)[c]n1 + [H]	451.7
methoxycarbonyl	COC(=O)c1ccc(OC)nc1	COC(=O)c1[c]nc(OC)cc1 + [H]	455.3
acetoxy	COc1ccc(OC(C)=O)cn1	COc1ccc(OC(C)=O)[c]n1 + [H]	456.0